**Hydrogenation of the C=O bond with [H][H] by substituent (calculated, isolated molecules, 298.15 K, ±3 kJ/mol)**

substituent	molecule	product	reaction enthalpy (kJ/mol)
trifluoromethoxy	C=C(C)CC(=O)COC(F)(F)F	C=C(C)CC(O)COC(F)(F)F	-75
4-cyanophenyl	C=C(C)CC(=O)Cc1ccc(C#N)cc1	C=C(C)CC(O)Cc1ccc(C#N)cc1	-66
hydroxy	C=C(C)CC(=O)CO	C=C(C)CC(O)CO	-64
H	C=C(C)CC(C)=O	C=C(C)CC(C)O	-64
ethyl	C=C(C)CC(=O)CCC	C=C(C)CC(O)CCC	-62
4-aminophenyl	C=C(C)CC(=O)Cc1ccc(N)cc1	C=C(C)CC(O)Cc1ccc(N)cc1	-61
2-hydroxyethyl	C=C(C)CC(=O)CCCO	C=C(C)CC(O)CCCO	-58